Calculated conformers (gas phase, atoms numbered as in the SMILES, hydrogens last, machine-learned potential, ±0.004 eV)

C=C(/C=C\C=O)NC(C)=O:

conformer: shape | energy above the lowest (eV)
1: C1-C2-C3-C4 -180°; C3-C4-C5-O6 0°; C1-C2-N7-C8 1°; C2-N7-C8-C9 -179°; hydrogen bond N7-H···O6 1.76 Å | 0.000
2: C1-C2-C3-C4 -180°; C3-C4-C5-O6 1°; C1-C2-N7-C8 0°; C2-N7-C8-C9 -178°; hydrogen bond N7-H···O6 1.76 Å | 0.001
3: C1-C2-C3-C4 180°; C3-C4-C5-O6 0°; C1-C2-N7-C8 0°; C2-N7-C8-C9 180°; hydrogen bond N7-H···O6 1.76 Å | 0.009
4: C1-C2-C3-C4 44°; C3-C4-C5-O6 -170°; C1-C2-N7-C8 -159°; C2-N7-C8-C9 178° | 0.197
5: C1-C2-C3-C4 171°; C3-C4-C5-O6 -14°; C1-C2-N7-C8 34°; C2-N7-C8-C9 8°; hydrogen bond N7-H···O6 1.83 Å | 0.284

C=C(/C=C/C=O)[N+](=O)[O-]:

1: C1-C2-C3-C4 -26°; C3-C4-C5-O6 -179°; C1-C2-N7-O8 -179° | 0.000
2: C1-C2-C3-C4 177°; C3-C4-C5-O6 179°; C1-C2-N7-O8 148° | 0.034
3: C1-C2-C3-C4 -31°; C3-C4-C5-O6 -5°; C1-C2-N7-O8 -1° | 0.097

C=C(/C=C\C=O)[N+](=O)[O-]:

1: C1-C2-C3-C4 46°; C3-C4-C5-O6 -171°; C1-C2-N7-O8 177° | 0.000
2: C1-C2-C3-C4 -38°; C3-C4-C5-O6 29°; C1-C2-N7-O8 -3° | 0.059

C=C(/C=C/C=O)[Si](C)(C)C:

1: C1-C2-C3-C4 180°; C3-C4-C5-O6 -180°; C1-C2-Si7-C8 0° | 0.000
2: C1-C2-C3-C4 -41°; C3-C4-C5-O6 -179°; C1-C2-Si7-C8 -118° | 0.088
3: C1-C2-C3-C4 -180°; C3-C4-C5-O6 0°; C1-C2-Si7-C8 119° | 0.095

C=C(/C=C\C=O)[Si](C)(C)C:

1: C1-C2-C3-C4 -54°; C3-C4-C5-O6 174°; C1-C2-Si7-C8 1° | 0.000
2: C1-C2-C3-C4 -121°; C3-C4-C5-O6 -4°; C1-C2-Si7-C8 -59° | 0.133
3: C1-C2-C3-C4 -89°; C3-C4-C5-O6 -10°; C1-C2-Si7-C8 8° | 0.140

C=C(/C=C/C=O)c1ccc(F)cc1:

1: C1-C2-C3-C4 -180°; C3-C4-C5-O6 -180°; C1-C2-C7-C8 -91° | 0.000
2: C1-C2-C3-C4 35°; C3-C4-C5-O6 178°; C1-C2-C7-C8 -146° | 0.040
3: C1-C2-C3-C4 180°; C3-C4-C5-O6 -1°; C1-C2-C7-C8 -90° | 0.069
4: C1-C2-C3-C4 -37°; C3-C4-C5-O6 1°; C1-C2-C7-C8 -31° | 0.122
5: C1-C2-C3-C4 -26°; C3-C4-C5-O6 0°; C1-C2-C7-C8 -137° | 0.168